Calculated tautomers (gas phase, 298.15 K, ±1.7 to 4 kJ/mol)

tautomer A: tautomer B, ΔH (A to B) (kJ/mol), ΔG (A to B) (kJ/mol), B at equilibrium (%)
O=C(O)c1onnc1C=C(c1ccc[nH]1)C(F)F: OC(O)=c1onnc1=CC(=C1C=CC=N1)C(F)F, 187.7, 183.6, <1
O=C(O)c1onnc1C=C(c1ccc[nH]1)C(F)F: O=C(O)c1onnc1CC(=C1C=CC=N1)C(F)F, 46.6, 47.8, <1
O=C(O)c1onnc1C=C(c1ccc[nH]1)C(F)F: O=C(O)C1ON=NC1=CC(=C1C=CC=N1)C(F)F, 124.0, 122.1, <1
O=C(O)n1cnc(O)n1: O=C(O)n1cnc(=O)[nH]1, 38.9, 36.0, <1
O=C(OC1(C(=O)Nc2csnn2)CCCCCC1)c1ccccc1: O=C(OC1(C(O)=Nc2csnn2)CCCCCC1)c1ccccc1, 36.9, 38.6, <1